Geometry (computed, isolated molecules, Å, at the energy minimum)

**C[Si](C)(C)[C@@H]1NC(=O)[C@@H]1C(F)(F)F, C7H12F3NOSi**

25
C[Si](C)(C)[C@@H]1NC(=O)[C@@H]1C(F)(F)F
F 1.7739 3.1327 -1.2419
H 0.3497 -2.7338 -1.2654
H -1.3936 -1.5727 2.4079
H -0.1208 2.9359 0.4755
C -0.0013 2.0659 -0.1669
C 0.0336 -1.6902 -1.3172
F 1.6969 0.9861 -1.4035
H 2.4065 -0.6730 0.7012
C 1.5946 -1.0984 1.2877
H 1.5662 -0.5816 2.2478
O -1.2505 2.6385 -2.3094
C 1.4338 2.0207 -0.5944
H -2.3302 -1.8157 0.9346
N -1.7468 1.0440 -0.6458
H -0.9469 -1.6717 -1.7952
H -1.1057 -2.9894 1.4007
Si -0.0419 -0.9870 0.4066
F 2.2516 1.9069 0.4635
H 1.8301 -2.1460 1.4827
H -1.1130 1.0073 1.3944
C -1.0698 2.0403 -1.2866
H 0.7317 -1.1584 -1.9596
C -0.7160 0.8002 0.3963
C -1.3379 -1.9238 1.3765
H -2.4942 0.4631 -0.9892

Rotational constants (GHz): 0.976, 0.585, 0.454

**C[Si](C)(C)[C@@H]1NC(=O)[C@H]1C(F)(F)F, C7H12F3NOSi**

25
C[Si](C)(C)[C@@H]1NC(=O)[C@H]1C(F)(F)F
H -1.4408 -2.2717 -1.7376
H 0.8666 -0.5515 -3.1446
H 0.1682 -0.9945 2.5906
C 1.5169 -2.2851 -0.3914
H 1.3705 0.7681 0.8367
H 2.5308 -1.9175 -0.2288
H -1.7489 -2.0036 -0.0236
C -1.3999 -1.5273 -0.9408
Si 0.3395 -0.8830 -0.7513
N -0.1193 -0.2260 2.0079
H -2.1058 -0.7366 -1.1979
C 0.8782 0.0781 -2.2539
F 0.2861 3.1864 -0.2124
H 0.2197 0.9282 -2.4374
C 0.3877 0.3030 0.7216
H 1.8911 0.4642 -2.1321
F -1.3118 3.6087 1.1729
C -0.7505 1.3582 0.8186
C -0.2952 2.7836 0.9296
H -1.5299 1.2971 0.0621
H 1.5493 -2.9890 -1.2240
H 1.2138 -2.8428 0.4964
F 0.6044 2.9481 1.9052
O -1.9875 0.8332 2.9800
C -1.1333 0.6718 2.1541

Rotational constants (GHz): 1.015, 0.488, 0.404

**NC(=O)c1cc(CO)oc1C(=O)O, C7H7NO5**

20
NC(=O)c1cc(CO)oc1C(=O)O
H -3.0874 2.7914 -0.1689
H 2.4495 -2.1735 1.3326
O 1.5369 -3.4053 0.0378
C 0.6567 -1.2465 0.6846
H -1.2836 -1.2263 1.7036
O 1.2372 -0.4100 -0.2106
C 0.7981 1.6135 -1.4057
H 0.6516 -3.6822 -0.2079
O 0.1429 2.5753 -1.7451
H -1.4974 2.6284 -0.8952
H 2.2183 2.0963 -2.4916
C -0.5791 -0.7916 1.0177
C 0.3562 0.5945 -0.4538
C 1.4286 -2.4525 1.0816
O -2.9280 0.7189 1.1842
N -2.2196 2.2988 -0.2720
H 0.9592 -2.8787 1.9701
C -2.0746 1.1629 0.4328
C -0.7906 0.4103 0.2833
O 2.0250 1.3764 -1.8776

Rotational constants (GHz): 1.042, 0.632, 0.406

**C=C(C)Cc1cccc(F)c1, C10H11F**

22
C=C(C)Cc1cccc(F)c1
H -2.2631 -0.2064 -0.1754
H 2.5312 2.3265 -2.3906
C 1.4594 0.4794 -2.3824
H -1.3377 -1.6498 -0.5668
F 2.1374 0.0018 -3.4403
C 1.0488 2.2131 -0.8119
H -0.4731 1.8025 0.6444
C -1.8848 -0.4953 2.3459
C 0.2383 -1.6413 1.7490
C 0.4865 -0.3196 -1.8065
C -1.0300 -0.9173 1.4121
H 0.2934 -1.3010 -2.2166
H 1.2650 3.1972 -0.4215
H 1.1052 -1.0943 1.3752
H -2.7954 0.0241 2.0793
H 0.2547 -2.6252 1.2756
H -1.6970 -0.6677 3.3968
C -1.2909 -0.6864 -0.0535
H 0.3465 -1.7722 2.8232
C 0.0676 1.4319 -0.2162
C -0.2237 0.1587 -0.7091
C 1.7617 1.7413 -1.9107

Rotational constants (GHz): 2.364, 0.621, 0.557

**FC(F)(F)/C=C\CCc1ccccc1, C11H11F3**

25
FC(F)(F)/C=C\CCc1ccccc1
F 2.2582 -3.1080 -3.0805
H -1.6760 -1.3784 1.0296
C -0.0601 2.9989 2.1331
C -0.8781 -0.9752 -0.9220
H 1.5806 0.0967 1.5198
C 0.3608 -0.4559 -1.5810
H -2.1579 3.3114 1.7956
F 0.1185 -2.9707 -3.2840
C -0.7545 -0.9707 0.6117
H 0.5551 0.6036 -1.4648
C -0.5108 0.4051 1.1701
H 1.9811 2.3790 2.3700
H -1.7144 -0.3325 -1.2066
H 0.0578 -1.6378 0.9011
C 0.7619 0.8026 1.5764
C 1.2578 -1.1666 -2.2639
H 0.1124 3.9973 2.5088
C 0.9882 2.0897 2.0553
H -2.5521 1.0301 0.9502
H 2.1311 -0.7048 -2.6994
F 0.9908 -3.3312 -1.3524
C -1.3354 2.6130 1.7317
C 1.1512 -2.6402 -2.4931
C -1.5557 1.3267 1.2545
H -1.1105 -1.9824 -1.2603

Rotational constants (GHz): 1.869, 0.282, 0.270

**C#C[C@@H]1O[C@@H](SC)O[C@@H]1N(C)C, C8H13NO2S**

25
C#C[C@@H]1O[C@@H](SC)O[C@@H]1N(C)C
C -0.6002 -3.1096 -1.3340
S -0.8497 0.8287 2.8395
C 0.4436 0.4472 -2.1479
C -2.6464 0.7500 2.9662
H -2.8868 0.6631 4.0226
C -0.7441 0.9351 1.0203
H -0.0570 -1.5406 1.3710
H 3.0554 0.5842 -2.4012
C 1.0506 -0.2139 0.1012
C -0.1675 -1.1180 0.3683
H -3.1002 1.6588 2.5755
H 2.5828 1.7119 -1.1157
H -0.4666 -0.1420 -2.0925
H -1.3089 1.7989 0.6708
H 1.9084 -0.5451 0.6833
C -0.4083 -2.1889 -0.5831
H -0.7674 -3.9136 -2.0068
N 1.4573 -0.0928 -1.2526
H 0.2046 1.4921 -1.9169
H -3.0288 -0.1169 2.4353
O -1.2580 -0.1960 0.3793
O 0.6055 1.0416 0.6792
H 3.4556 0.2168 -0.7213
C 2.7017 0.6530 -1.3743
H 0.8245 0.3962 -3.1660

Rotational constants (GHz): 1.286, 0.590, 0.462